Electron affinities of radicals, computed (isolated molecules, 298.15 K, machine-learned potential, ±0.5 kcal/mol)

radical,anion,electron affinity (kcal/mol)
COC(=O)[C]1CCC=CC1c1ccncc1,COC(=O)[C-]1CCC=CC1c1ccncc1,44.0
COC1CCC=CC1[CH]C(C)=O,COC1CCC=CC1[CH-]C(C)=O,44.1
[CH2]C(=O)CC1C=CCCC1OC,[CH2-]C(=O)CC1C=CCCC1OC,48.6
COC1CCC=CC1[S],COC1CCC=CC1[S-],52.6
COCC1C=CCCC1B([O])O,COCC1C=CCCC1B([O-])O,72.4